Conformers of NC/C=N/CCl (calculated, isolated molecules, atoms numbered as in the SMILES, hydrogens last, ±0.004 eV)

conformer: shape, ΔE (eV)
1: H7-N1-C2-C3 59°; N1-C2-C3-N4 0°; C3-N4-C5-Cl6 -114°, 0.000
2: H7-N1-C2-C3 72°; N1-C2-C3-N4 -128°; C3-N4-C5-Cl6 -117°, 0.039
3: H7-N1-C2-C3 -57°; N1-C2-C3-N4 119°; C3-N4-C5-Cl6 -115°, 0.062
4: H7-N1-C2-C3 -55°; N1-C2-C3-N4 1°; C3-N4-C5-Cl6 179°, 0.092
5: H7-N1-C2-C3 -166°; N1-C2-C3-N4 153°; C3-N4-C5-Cl6 -112°, 0.106

13
NC/C=N/CCl conformer 1, 0.000 eV
N -0.583 -1.421 -1.659
C -0.994 -0.088 -1.274
C -0.356 0.485 -0.040
N 0.504 -0.163 0.631
C 1.035 0.505 1.789
Cl 2.770 0.842 1.541
H -0.788 -2.063 -0.904
H 0.425 -1.441 -1.749
H -2.078 -0.070 -1.133
H -0.798 0.603 -2.098
H -0.667 1.497 0.247
H 0.971 -0.152 2.650
H 0.558 1.464 2.000

13
NC/C=N/CCl conformer 2, 0.039 eV
N -0.980 1.451 -1.493
C 0.317 0.897 -1.113
C 0.094 -0.272 -0.208
N 0.677 -0.359 0.917
C 0.381 -1.540 1.685
Cl -0.421 -1.073 3.208
H -1.397 1.929 -0.706
H -0.871 2.134 -2.230
H 0.995 1.594 -0.617
H 0.804 0.536 -2.021
H -0.615 -1.028 -0.562
H 1.306 -2.033 1.964
H -0.289 -2.236 1.178

13
NC/C=N/CCl conformer 3, 0.062 eV
N -1.113 2.159 -0.078
C -1.350 0.720 -0.148
C -0.094 -0.089 -0.255
N 0.232 -0.939 0.632
C 1.486 -1.614 0.426
Cl 1.191 -3.350 0.146
H -0.507 2.376 0.703
H -0.656 2.494 -0.915
H -1.893 0.400 0.738
H -1.980 0.523 -1.017
H 0.552 0.113 -1.121
H 2.044 -1.248 -0.438
H 2.088 -1.546 1.327

13
NC/C=N/CCl conformer 4, 0.092 eV
N 0.525 0.771 2.044
C -0.716 0.671 1.309
C -0.631 0.081 -0.072
N 0.473 -0.321 -0.549
C 0.430 -0.874 -1.881
Cl 2.060 -1.363 -2.403
H 0.957 -0.143 2.091
H 1.178 1.336 1.516
H -1.168 1.663 1.225
H -1.430 0.075 1.884
H -1.573 0.018 -0.632
H 0.081 -0.145 -2.609
H -0.185 -1.769 -1.923